## Enthalpies of homolysis (calculated, isolated molecules, 298.15 K, from a machine-learned potential, ±1.9 kJ/mol)

### CC(C)C1C2CCCC21

bond: radicals formed | enthalpy of homolysis (kJ/mol)
- C-C: methyl radical ([CH3]) + C[CH]C1C2CCCC12 | 363.0
- C-C: isopropyl radical (C[CH]C) + [CH]1C2CCCC12 | 401.0
- C-H: C[C](C)C1C2CCCC21 + hydrogen atom ([H]) | 401.1
- C-H: CC(C)C1C2[CH]CCC21 + hydrogen atom ([H]) | 403.6
- C-H: CC(C)C1C2C[CH]CC21 + hydrogen atom ([H]) | 407.4
- C-H: [CH2]C(C)C1C2CCCC21 + hydrogen atom ([H]) | 425.7
- C-H: CC(C)[C]1C2CCCC12 + hydrogen atom ([H]) | 438.8
- C-H: CC(C)C1[C]2CCCC21 + hydrogen atom ([H]) | 456.7

### CC1C2CCCC12

- C-H: CC1C2[CH]CCC12 + hydrogen atom ([H]) | 403.3
- C-C: methyl radical ([CH3]) + [CH]1C2CCCC12 | 405.9
- C-H: CC1C2C[CH]CC12 + hydrogen atom ([H]) | 407.3
- C-H: [CH2]C1C2CCCC12 + hydrogen atom ([H]) | 410.7
- C-H: C[C]1C2CCCC12 + hydrogen atom ([H]) | 437.0
- C-H: CC1[C]2CCCC21 + hydrogen atom ([H]) | 457.0

### CCC1C2CCCC12

- C-C: methyl radical ([CH3]) + [CH2]C1C2CCCC12 | 361.5
- C-C: ethyl radical ([CH2]C) + [CH]1C2CCCC12 | 403.0
- C-H: CCC1C2[CH]CCC21 + hydrogen atom ([H]) | 403.6
- C-H: C[CH]C1C2CCCC12 + hydrogen atom ([H]) | 404.5
- C-H: CCC1C2C[CH]CC12 + hydrogen atom ([H]) | 407.4
- C-H: [CH2]CC1C2CCCC12 + hydrogen atom ([H]) | 424.2
- C-H: CC[C]1C2CCCC12 + hydrogen atom ([H]) | 438.0
- C-H: CCC1[C]2CCCC21 + hydrogen atom ([H]) | 457.0